Proton affinities of COC(=O)COC(=O)C(O)SC, computed (gas phase, 298.15 K, from a machine-learned potential, ±2 kJ/mol)

ion formed: atom | proton affinity (kJ/mol)
- COC(=O)COC(=O)C(O)[SH+]C: S | 849
- COC(=O)COC(=[OH+])C(O)SC: O | 841
- COC(=[OH+])COC(=O)C(O)SC: O | 839
- COC(=O)COC(=O)C([OH2+])SC: O | 833
- COC(=O)C[OH+]C(=O)C(O)SC: O | 779